Binding of pairs of molecules, computed (gas phase, best geometry found, against the relaxed molecules far apart, ±0.1 kcal/mol)

| pair | interaction energy (kcal/mol) | closest contact |
| --- | --- | --- |
| O=C/C=C/CO with hydrogen sulfide (S) | -3.7 | O···H 2.15 Å |
| CP(C)CCl with thiophene (c1ccsc1) | -3.7 | H···C 2.77 Å |
| O=C=CCCF with pyridine (c1ccncc1) | -4.9 | O···H 2.47 Å |
| SC1=NNCC1 with formaldehyde (C=O) | -5.5 | H···O 2.62 Å |
| N/N=C/[SiH3] with ethylene oxide (C1CO1) | -7.4 | H···O 2.02 Å |
| tetramethylammonium (C[N+](C)(C)C) with indole (c1ccc2[nH]ccc2c1) | -15.0 | H···N 2.60 Å |